Reaction thermochemistry, calculated (gas phase, 298.15 K, machine-learned potential, ±3 kJ/mol)

{"reaction": "O=S(=O)(Cc1ccccc1)NCS + O[N+](=O)[O-] (nitric acid) ⇌ O=[N+]([O-])c1cccc(CS(=O)(=O)NCS)c1 + O (water)", "heat_of_reaction_kj_per_mol": -116}
{"reaction": "O=S(=O)(Cc1ccccc1)NCS + ClCl (chlorine) ⇌ O=S(=O)(Cc1ccccc1)NC(S)Cl + Cl (hydrogen chloride)", "heat_of_reaction_kj_per_mol": -115}
{"reaction": "O=S(=O)(Cc1ccccc1)NCS + ClCl (chlorine) ⇌ O=S(=O)(Cc1cccc(Cl)c1)NCS + Cl (hydrogen chloride)", "heat_of_reaction_kj_per_mol": -119}
{"reaction": "O=S(=O)(Cc1ccccc1)NCS + ClCl (chlorine) ⇌ O=S(=O)(Cc1ccccc1Cl)NCS + Cl (hydrogen chloride)", "heat_of_reaction_kj_per_mol": -116}
{"reaction": "O=S(=O)(Cc1ccccc1)NCc1ccccc1 + ClCl (chlorine) ⇌ O=S(=O)(Cc1ccc(Cl)cc1)NCc1ccccc1 + Cl (hydrogen chloride)", "heat_of_reaction_kj_per_mol": -120}
{"reaction": "O=S(=O)(Cc1ccccc1)NCc1ccccc1 + ClCl (chlorine) ⇌ O=S(=O)(Cc1ccccc1Cl)NCc1ccccc1 + Cl (hydrogen chloride)", "heat_of_reaction_kj_per_mol": -115}
{"reaction": "O=S(=O)(Cc1ccccc1)NCc1ccccc1 + ClCl (chlorine) ⇌ O=S(=O)(Cc1ccccc1)NC(Cl)c1ccccc1 + Cl (hydrogen chloride)", "heat_of_reaction_kj_per_mol": -120}
{"reaction": "O=S(=O)(Cc1ccccc1)NCc1ccccc1 + O[N+](=O)[O-] (nitric acid) ⇌ O=[N+]([O-])c1ccccc1CS(=O)(=O)NCc1ccccc1 + O (water)", "heat_of_reaction_kj_per_mol": -113}
{"reaction": "O=[N+]([O-])CNS(=O)(=O)CCO ⇌ O=CCS(=O)(=O)NC[N+](=O)[O-] + [H][H] (hydrogen)", "heat_of_reaction_kj_per_mol": 83}
{"reaction": "O=[N+]([O-])CNS(=O)(=O)CCO ⇌ C=CS(=O)(=O)NC[N+](=O)[O-] + O (water)", "heat_of_reaction_kj_per_mol": 51}
{"reaction": "O=[N+]([O-])CNS(=O)(=O)CCO + C (methane) ⇌ CCS(=O)(=O)NC[N+](=O)[O-] + CO (methanol)", "heat_of_reaction_kj_per_mol": 22}
{"reaction": "O=[N+]([O-])CNS(=O)(=O)CCO + C (methane) ⇌ CCO (ethanol) + CS(=O)(=O)NC[N+](=O)[O-]", "heat_of_reaction_kj_per_mol": 16}
{"reaction": "O=[N+]([O-])CNS(=O)(=O)CO ⇌ O=CS(=O)(=O)NC[N+](=O)[O-] + [H][H] (hydrogen)", "heat_of_reaction_kj_per_mol": 119}
{"reaction": "O=[N+]([O-])CNS(=O)(=O)CO + 3 [H][H] (hydrogen) ⇌ NCNS(=O)(=O)CO + 2 O (water)", "heat_of_reaction_kj_per_mol": -449}
{"reaction": "O=[N+]([O-])CNS(=O)(=O)CO + ClCl (chlorine) ⇌ O=[N+]([O-])C(Cl)NS(=O)(=O)CO + Cl (hydrogen chloride)", "heat_of_reaction_kj_per_mol": -91}
{"reaction": "O=[N+]([O-])CNS(=O)(=O)CO + ClCl (chlorine) ⇌ O=[N+]([O-])CNS(=O)(=O)C(O)Cl + Cl (hydrogen chloride)", "heat_of_reaction_kj_per_mol": -108}